## Calculated electron affinities of radicals (gas phase, 298.15 K, ±0.5 kcal/mol)

radical            anion               electron affinity (kcal/mol)
[NH]C(=O)Nc1ccns1  [NH-]C(=O)Nc1ccns1  78.2
NC(=O)[N]c1ccns1   NC(=O)[N-]c1ccns1   66.9